Calculated bond lengths and angles (gas phase, atoms numbered as in the SMILES, hydrogens last)

**C=Cc1cccc(SC(C)(C)C)c1Oc1nnns1**

bond: length (Å)
C1=C2: 1.336
C2-C3: 1.469
C3:C4: 1.399
C4:C5: 1.386
C5:C6: 1.391
C6:C7: 1.394
C7-S8: 1.767
S8-C9: 1.845
C9-C10: 1.522
C9-C11: 1.522
C9-C12: 1.525
C7:C13: 1.395
C13-O14: 1.401
O14-C15: 1.329
C15:N16: 1.304
N16:N17: 1.355
N17:N18: 1.274
N18:S19: 1.696
C13:C3: 1.393
S19:C15: 1.704

angle: value (degrees)
C1-C2-C3: 124.6
C2-C3-C4: 122.5
C2-C3-C13: 120.5
C4-C3-C13: 117.1
C3-C4-C5: 121.1
C4-C5-C6: 120.3
C5-C6-C7: 120.5
C6-C7-S8: 120.7
C6-C7-C13: 117.8
S8-C7-C13: 121.5
C7-S8-C9: 102.7
S8-C9-C10: 110.8
S8-C9-C11: 111.1
S8-C9-C12: 103.4

**C=Cc1cccc(S[C@@]2(C(F)F)CCCC[C@H]2C(F)F)c1**

bond: length (Å)
C1=C2: 1.336
C2-C3: 1.469
C3:C4: 1.400
C4:C5: 1.387
C5:C6: 1.393
C6:C7: 1.393
C7-S8: 1.775
S8-C9: 1.842
C9-C10: 1.529
C10-F11: 1.364
C10-F12: 1.359
C9-C13: 1.539
C13-C14: 1.522
C14-C15: 1.522
C15-C16: 1.522
C16-C17: 1.532
C17-C18: 1.520
C18-F19: 1.360
C18-F20: 1.365
C7:C21: 1.396
C21:C3: 1.396
C17-C9: 1.548

angle: value (degrees)
C1-C2-C3: 126.4
C2-C3-C4: 123.0
C2-C3-C21: 118.6
C4-C3-C21: 118.3
C3-C4-C5: 120.7
C4-C5-C6: 120.5
C5-C6-C7: 119.6
C6-C7-S8: 120.6
C6-C7-C21: 119.5
S8-C7-C21: 119.8
C7-S8-C9: 101.8
S8-C9-C10: 109.1
S8-C9-C13: 111.9
S8-C9-C17: 109.0